# Proton affinities (computed, isolated molecules, 298.15 K, machine-learned potential, ±0.5 kcal/mol)

## SC1CCC2CCCC12

ion formed,atom,proton affinity (kcal/mol)
[SH2+]C1CCC2CCCC12,S,196.0

## N#Cc1cc(S)no1

ion formed,atom,proton affinity (kcal/mol)
N#Cc1cc(S)[nH+]o1,N,191.5
[NH+]#Cc1cc(S)no1,N,178.6
N#Cc1cc([SH2+])no1,S,164.8

## NC1CCCCC1Cl

ion formed,atom,proton affinity (kcal/mol)
[NH3+]C1CCCCC1Cl,N,220.5

## 2-phosphonofuran, O=P(O)(O)c1ccco1

ion formed,atom,proton affinity (kcal/mol)
OP(O)(=[OH+])c1ccco1,O,207.1
O=P(O)([OH2+])c1ccco1,O,174.5

## CN(C)c1csc(O)n1

ion formed,atom,proton affinity (kcal/mol)
C[NH+](C)c1csc(O)n1,N,220.8
CN(C)c1csc(O)[nH+]1,N,218.4
CN(C)c1csc([OH2+])n1,O,169.7